Relaxed molecules, calculated positions (Å). Atoms in no particular order

atom,x (Å),y (Å),z (Å)
C1,1.500,-0.172,-0.337
H2,2.076,-1.862,2.555
C3,-2.886,1.374,-0.342
C4,-3.753,0.197,0.133
H5,0.743,0.746,-2.136
C6,0.415,0.087,-1.333
H7,4.785,0.495,0.231
H8,-3.527,2.082,-0.858
N9,-2.285,-1.639,1.287
C10,3.795,0.089,0.375
C11,2.260,-1.243,1.689
S12,-2.095,0.544,-2.859
C13,-2.952,-0.837,0.789
H14,2.968,0.986,-1.384
C15,2.770,0.358,-0.526
H16,-4.260,-0.250,-0.722
Cl17,4.795,-1.059,2.601
H18,0.260,-1.384,0.939
H19,-2.414,1.858,0.511
C20,1.249,-0.975,0.777
O21,-0.681,0.716,-0.634
H22,0.036,-0.832,-1.780
C23,-1.821,0.885,-1.288
H24,-4.510,0.550,0.832
C25,3.527,-0.712,1.475

Bonds of each atom but hydrogen, with their lengths:
C1: C6 1.495, C15 1.389, C20 1.396
C3: C4 1.537, H8 1.086, H19 1.088, C23 1.506
C4: C3 1.537, C13 1.463, H16 1.090, H24 1.089
C6: C1 1.495, H5 1.089, O21 1.444, H22 1.090
N9: C13 1.156
C10: H7 1.080, C15 1.391, C25 1.387
C11: H2 1.080, C20 1.388, C25 1.390
S12: C23 1.631
C13: C4 1.463, N9 1.156
C15: C1 1.389, C10 1.391, H14 1.082
Cl17: C25 1.731
C20: C1 1.396, C11 1.388, H18 1.082
O21: C6 1.444, C23 1.325
C23: C3 1.506, S12 1.631, O21 1.325
C25: C10 1.387, C11 1.390, Cl17 1.731

Double bond: S12=C23
Triple bond: N9#C13
Aromatic bonds: C1:C15, C1:C20, C10:C15, C10:C25, C11:C20, C11:C25

SMILES: N#CCCC(=S)OCc1ccc(Cl)cc1

Atoms in the order of the SMILES: N9, C13, C4, C3, C23, S12, O21, C6, C1, C20, C11, C25, Cl17, C10, C15


atom,x (Å),y (Å),z (Å)
C1,-2.183,0.835,1.855
C2,1.825,-1.920,-2.270
N3,-0.123,2.053,2.304
H4,0.625,2.132,2.979
C5,0.983,-0.917,-1.486
H6,2.112,0.814,-2.156
O7,-2.880,2.067,2.036
C8,-0.790,0.766,2.446
H9,1.484,-1.850,0.396
H10,-3.310,1.413,0.056
N11,0.852,0.051,0.818
H12,2.871,-1.612,-2.307
H13,-1.092,-0.681,-0.892
H14,0.728,0.411,-3.173
O15,-0.380,-1.526,1.910
H16,0.469,1.192,-1.617
H17,-0.565,-2.357,-0.996
C18,-0.471,-1.375,-1.459
H19,1.776,-2.909,-1.813
C20,-2.488,1.682,0.706
H21,0.966,1.049,0.741
H22,-0.868,-1.429,-2.475
C23,1.081,0.457,-2.143
H24,-0.888,0.434,3.483
H25,-2.778,-0.054,2.019
C26,1.548,-0.863,-0.061
H27,-1.705,2.291,0.274
H28,-0.794,2.784,2.512
C29,-0.072,-0.361,1.708
H30,1.463,-2.004,-3.295
H31,2.601,-0.573,-0.103

Bonds of each atom but hydrogen, with their lengths:
C1: O7 1.427, C8 1.515, C20 1.460, H25 1.082
C2: C5 1.526, H12 1.091, H19 1.091, H30 1.090
N3: H4 1.011, C8 1.457, H28 1.014
C5: C2 1.526, C18 1.525, C23 1.526, C26 1.534
O7: C1 1.427, C20 1.439
C8: C1 1.515, N3 1.457, H24 1.093, C29 1.527
N11: H21 1.007, C26 1.447, C29 1.347
O15: C29 1.222
C18: C5 1.525, H13 1.090, H17 1.090, H22 1.092
C20: C1 1.460, O7 1.439, H10 1.082, H27 1.082
C23: C5 1.526, H6 1.091, H14 1.090, H16 1.092
C26: C5 1.534, H9 1.090, N11 1.447, H31 1.093
C29: C8 1.527, N11 1.347, O15 1.222

Double bond: O15=C29

SMILES: CC(C)(C)CNC(=O)[C@@H](N)[C@@H]1CO1

Atoms in the order of the SMILES: C18, C5, C23, C2, C26, N11, C29, O15, C8, N3, C1, C20, O7


atom,x (Å),y (Å),z (Å)
H1,0.875,-0.228,0.731
C2,1.103,-2.094,-1.226
C3,0.101,-1.025,-1.161
C4,-2.349,1.147,2.161
H5,-2.695,-0.953,1.359
H6,-3.310,1.449,1.748
C7,-1.183,0.496,0.475
C8,2.424,-1.833,-1.259
H9,-1.867,0.640,-0.365
H10,3.134,-2.648,-1.271
H11,-0.011,1.117,-1.877
H12,0.750,-3.116,-1.265
H13,3.981,-0.333,-1.577
H14,-1.203,-0.712,2.291
C15,0.116,-0.047,-0.023
C16,2.919,-0.480,-1.436
H17,2.451,1.530,-1.876
C18,-1.180,1.764,1.361
C19,0.632,0.425,-1.351
C20,2.076,0.561,-1.574
H21,-1.332,2.728,0.879
C22,-1.921,-0.235,1.622
H23,-0.877,-1.247,-1.569
H24,-0.273,1.804,1.963
H25,-2.363,1.292,3.238

Bonds of each atom but hydrogen, with their lengths:
C2: C3 1.467, C8 1.347, H12 1.082
C3: C2 1.467, C15 1.501, C19 1.556, H23 1.083
C4: H6 1.089, C18 1.545, C22 1.544, H25 1.087
C7: H9 1.093, C15 1.493, C18 1.547, C22 1.547
C8: C2 1.347, H10 1.081, C16 1.452
C15: H1 1.085, C3 1.501, C7 1.493, C19 1.501
C16: C8 1.452, H13 1.081, C20 1.347
C18: C4 1.545, C7 1.547, H21 1.088, H24 1.089
C19: C3 1.556, H11 1.081, C15 1.501, C20 1.467
C20: C16 1.347, H17 1.082, C19 1.467
C22: C4 1.544, H5 1.088, C7 1.547, H14 1.091

Double bonds: C2=C8, C16=C20

SMILES: C1=C[C@@H]2[C@H](C=C1)[C@H]2C1CCC1

Atoms in the order of the SMILES: C8, C2, C3, C19, C20, C16, C15, C7, C18, C4, C22